Calculated geometry (gas phase, Å, at the energy minimum)

14
C6H5NO2
O 3.45 -0.49 -1.00
C -0.80 -0.76 0.77
C 1.16 -0.20 -1.15
H -0.14 -0.83 1.64
H -0.10 1.83 -1.56
N 2.48 0.04 -0.49
C 0.16 0.88 -1.13
H -1.03 -1.78 0.47
C -3.03 0.55 1.42
C -2.02 -0.05 1.13
H -3.91 1.07 1.68
C -0.05 -0.09 -0.31
H 1.32 -0.91 -1.96
O 2.50 0.74 0.51

Structure: C#CCC1=C[C@H]1[N+](=O)[O-]

15
C7H6O2
O -1.92 -0.48 -2.87
C -0.77 -1.16 -0.03
C 1.34 0.19 3.43
H 1.63 -0.07 4.42
H 1.45 -0.93 -0.03
C 0.51 -0.38 0.07
O -0.12 0.86 -3.00
C -0.46 -0.43 -1.06
C 1.01 0.51 2.32
C -0.78 0.06 -2.40
H -0.34 1.36 0.97
C 0.62 0.85 0.95
H 1.35 1.54 0.53
H -2.05 -0.09 -3.75
H -1.45 -1.83 0.47

Structure: C#CC[C@H]1C=C1C(=O)O

22
C10H12
C 0.40 0.63 1.18
C 0.76 1.83 1.52
C -0.04 -0.74 1.50
H 0.94 2.56 2.28
C 0.77 1.55 0.05
C -0.29 2.15 -0.86
H -0.27 -0.81 2.57
H 1.73 1.40 -0.45
C 0.93 -1.81 0.93
C 0.00 -1.94 -0.30
H -0.87 0.06 -3.90
H 0.91 -2.71 1.54
H -1.75 -2.00 1.01
H 1.96 -1.51 0.76
C -0.71 0.66 -3.04
H -1.22 2.25 -0.30
C -0.53 1.34 -2.06
H 0.33 -1.30 -1.12
C -1.12 -1.27 0.52
H -1.74 -0.53 0.02
H 0.01 3.15 -1.17
H -0.19 -2.94 -0.69

Structure: C#CC[C@H]1C=C1C1CCC1

17
C7H8O2
H -1.61 1.16 2.83
C 0.35 1.37 -1.42
C -0.40 1.81 1.11
O 0.40 1.52 2.26
C 0.12 1.30 -0.15
H -0.82 2.81 1.10
H -0.78 -0.21 1.91
H 0.31 1.91 -2.35
C 0.49 -2.46 -1.15
H -0.06 -3.23 -1.69
O -0.05 -2.11 0.12
C 0.74 0.07 -0.75
C -0.10 -1.14 -0.94
C -0.85 0.85 2.13
H 1.57 -2.55 -1.17
H -1.10 -0.96 -1.32
H 1.78 -0.13 -0.54

Structure: C1=C([C@H]2CO2)[C@H]1[C@H]1CO1